Relaxed molecules: calculated positions (Å); atoms in the order of the SMILES, hydrogens last

# C=C/C=C\[C@@H](O)c1ccc(C)cc1

atom x y z
C1 3.497 -3.291 0.781
C2 2.285 -2.726 0.704
C3 1.819 -1.740 1.666
C4 0.633 -1.110 1.662
C5 -0.475 -1.298 0.668
O6 -1.649 -1.763 1.328
C7 -0.799 0.009 -0.017
C8 0.114 0.543 -0.926
C9 -0.139 1.754 -1.552
C10 -1.312 2.467 -1.287
C11 -1.594 3.766 -1.987
C12 -2.215 1.926 -0.378
C13 -1.966 0.710 0.255
H14 4.189 -3.024 1.569
H15 3.822 -4.025 0.059
H16 1.624 -3.015 -0.102
H17 2.518 -1.497 2.458
H18 0.415 -0.390 2.443
H19 -0.179 -2.018 -0.100
H20 -1.392 -2.511 1.871
H21 1.033 0.010 -1.138
H22 0.581 2.155 -2.253
H23 -0.716 4.412 -1.986
H24 -2.410 4.300 -1.506
H25 -1.873 3.594 -3.028
H26 -3.130 2.462 -0.157
H27 -2.681 0.301 0.954

# N#CC[C@@H]1N[C@@H]1c1ccc(F)cc1

atom x y z
N1 1.788 0.695 -3.005
C2 1.986 0.647 -1.867
C3 2.201 0.624 -0.419
C4 1.384 1.699 0.254
N5 1.048 1.441 1.655
C6 -0.023 1.439 0.649
C7 -0.684 0.135 0.365
C8 -1.358 -0.042 -0.844
C9 -1.981 -1.248 -1.141
C10 -1.916 -2.269 -0.209
F11 -2.513 -3.439 -0.489
C12 -1.253 -2.128 0.996
C13 -0.634 -0.916 1.277
H14 1.910 -0.351 -0.033
H15 3.262 0.764 -0.215
H16 1.632 2.713 -0.031
H17 1.036 2.306 2.180
H18 -0.676 2.303 0.625
H19 -1.385 0.763 -1.567
H20 -2.497 -1.406 -2.075
H21 -1.227 -2.955 1.691
H22 -0.100 -0.777 2.206